Electron affinities of radicals (computed, isolated molecules, 298.15 K, ±2 kJ/mol)

radical: anion; electron affinity (kJ/mol)
CCOc1nccc(C=NO)c1[S]: CCOc1nccc(C=NO)c1[S-]; 259
CSC1[CH]C(=O)N(Br)CC1: CSC1[CH-]C(=O)N(Br)CC1; 203
[NH]Cc1cnc(N)nc1: [NH-]Cc1cnc(N)nc1; 118
[NH]c1ncc(CN)cn1: [NH-]c1ncc(CN)cn1; 239
Cc1coc(C([NH])=O)n1: Cc1coc(C([NH-])=O)n1; 305
[NH]C(=O)N1CC1Cc1ccccc1: [NH-]C(=O)N1CC1Cc1ccccc1; 295
CC(C)c1ccc([O])o1: CC(C)c1ccc([O-])o1; 159